Calculated heats of reaction (gas phase, 298.15 K, ±0.02 to 0.06 eV)

reaction	reaction enthalpy (eV)	Gibbs energy of reaction (eV)	log10 K
C=C(C(C)C)C1(F)CC(NN)CC1(SC)S(=O)(=O)c1ncccn1 + water, O → CSC1(S(=O)(=O)c2ncccn2)CC(NN)CC1(F)C(CO)C(C)C	-0.213	0.298	-5.0
C=C(C(C)C)C1(F)CC(NN)CC1(SC)S(=O)(=O)c1ncccn1 + hydrogen peroxide, OO → C=C(C(C)C)C1(F)CC(NN)CC1(S(C)=O)S(=O)(=O)c1ncccn1 + water, O	-1.984	-1.918	32.4
C=C(C(C)C)C1(F)CC(NN)CC1(SC)S(=O)(=O)c1ncccn1 + nitric acid, O[N+](=O)[O-] → C=C(C(C)C)C1(F)CC(NN)CC1(SC)S(=O)(=O)c1ncc([N+](=O)[O-])cn1 + water, O	-0.965	-0.889	15.0
C=C(C(C)C)C1(F)CC(NN)CC1(SC)S(=O)(=O)c1ncccn1 + hydrogen bromide, Br → CSC1(S(=O)(=O)c2ncccn2)CC(NN)CC1(F)C(C)(Br)C(C)C	-0.108	0.396	-6.7
C=C(C(C)C)C1(F)CC(NN)CC1(SC)S(=O)(=O)c1ncccn1 + hydrogen, [H][H] → CSC1(S(=O)(=O)c2ncccn2)CC(NN)CC1(F)C(C)C(C)C	-1.131	-0.754	12.7
C=C(C(C)C)C1(F)CC(NN)CC1(SC)S(=O)(=O)c1ncccn1 + chlorine, ClCl → C=C(C(C)CCl)C1(F)CC(NN)CC1(SC)S(=O)(=O)c1ncccn1 + hydrogen chloride, Cl	-1.237	-1.216	20.6
C=C(C(C)C)C1(F)CC(NN)CC1(SC)S(=O)(=O)c1ncccn1 + methane, C → C=C(CC)C1(F)CC(NN)CC1(SC)S(=O)(=O)c1ncccn1 + ethane, CC	0.194	0.114	-1.9
C=C(C(C)C)C1(F)CC(NN)CC1(SC)S(=O)(=O)c1ncccn1 + water, O → CSC1(S(=O)(=O)c2ncccn2)CC(NN)CC1(F)C(C)(O)C(C)C	-0.251	0.284	-4.8
C=C(C(N)=O)C1CCC1 + water, O → NC(=O)C(CO)C1CCC1	-0.356	0.134	-2.3
C=C(C(N)=O)C1CCC1 + hydrogen, [H][H] → C=C(C(N)=O)C(C)CC	-1.498	-1.175	19.9
C=C(C(N)=O)C1CCC1 + water, O → CC(O)(C(N)=O)C1CCC1	-0.649	-0.158	2.7
C=C(C(N)=O)C1CCC1 + chlorine, ClCl → C=C(C(N)=O)C1CC(Cl)C1 + hydrogen chloride, Cl	-1.374	-1.343	22.7
C=C(C(N)=O)C1CCC1 + hydrogen bromide, Br → NC(=O)C(CBr)C1CCC1	-0.701	-0.246	4.2
C=C(C(N)=O)C1CCC1 + water, O → C=C(C(=O)O)C1CCC1 + ammonia, N	0.035	0.049	-0.8
C=C(C(N)=O)C1CCC1 + hydrogen chloride, Cl → NC(=O)C(CCl)C1CCC1	-0.602	-0.148	2.5
C=C(C(N)=O)C1CCC1 + bromine, BrBr → NC(=O)C(Br)(CBr)C1CCC1	-1.167	-0.648	11.0
C=C(C)c1cc(COc2ccc3cc[nH]c3c2)c(C(C)=O)cc1Cl + water, O → CC(=O)c1cc(Cl)c(C(C)CO)cc1COc1ccc2cc[nH]c2c1	-0.226	0.285	-4.8
C=C(C)c1cc(COc2ccc3cc[nH]c3c2)c(C(C)=O)cc1Cl + water, O → CC(=O)c1cc(Cl)c(C(C)(C)O)cc1COc1ccc2cc[nH]c2c1	-0.433	0.108	-1.8
C=C(C)c1cc(COc2ccc3cc[nH]c3c2)c(C(C)=O)cc1Cl + methanol, CO → C=C(C)c1cc(COc2ccc3cc[nH]c3c2)c(C(C)(O)OC)cc1Cl	-0.278	0.334	-5.6
C=C(C)c1cc(COc2ccc3cc[nH]c3c2)c(C(C)=O)cc1Cl + chlorine, ClCl → C=C(C)c1cc(COc2ccc3cc[nH]c3c2)c(C(=O)CCl)cc1Cl + hydrogen chloride, Cl	-0.999	-0.944	16.0
C=C(C)c1cc(COc2ccc3cc[nH]c3c2)c(C(C)=O)cc1Cl + methane, C → C=C(C)c1cc(C)c(C(C)=O)cc1Cl + COc1ccc2cc[nH]c2c1	0.245	0.092	-1.6
C=C(C)c1cc(COc2ccc3cc[nH]c3c2)c(C(C)=O)cc1Cl + hydrogen chloride, Cl → CC(=O)c1cc(Cl)c(C(C)CCl)cc1COc1ccc2cc[nH]c2c1	-0.568	-0.054	0.9
C=C(C)c1cc(COc2ccc3cc[nH]c3c2)c(C(C)=O)cc1Cl + water, O → C=C(C)c1cc(COc2ccc3cc[nH]c3c2)c(C(C)(O)O)cc1Cl	-0.141	0.397	-6.7
C=C(C)c1cc(COc2ccc3cc[nH]c3c2)c(C(C)=O)cc1Cl + hydrogen chloride, Cl → CC(=O)c1cc(Cl)c(C(C)(C)Cl)cc1COc1ccc2cc[nH]c2c1	-0.528	0.013	-0.2
C=C(C)c1ccc2cc(C)cc(F)c2c1 + 1,3-butadiene, C=CC=C → Cc1cc(F)c2cc(C3(C)CC=CCC3)ccc2c1	-1.545	-0.870	14.7
C=C(C)c1ccc2cc(C)cc(F)c2c1 + water, O → Cc1cc(F)c2cc(C(C)CO)ccc2c1	-0.251	0.238	-4.0
C=C(C)c1ccc2cc(C)cc(F)c2c1 + methane, C → C=Cc1ccc2cc(C)cc(F)c2c1 + ethane, CC	0.211	0.159	-2.7
C=C(C)c1ccc2cc(C)cc(F)c2c1 + nitric acid, O[N+](=O)[O-] → C=C(C)c1cc2c(F)cc(C)cc2cc1[N+](=O)[O-] + water, O	-1.114	-1.061	17.9
C=C(C)c1ccc2cc(C)cc(F)c2c1 + water, O → Cc1cc(F)c2cc(C(C)(C)O)ccc2c1	-0.462	0.042	-0.7
C=C(C)c1ccc2cc(C)cc(F)c2c1 + hydrogen chloride, Cl → Cc1cc(F)c2cc(C(C)(C)Cl)ccc2c1	-0.618	-0.127	2.1
C=C(C)c1ccc2cc(C)cc(F)c2c1 + hydrogen bromide, Br → Cc1cc(F)c2cc(C(C)(C)Br)ccc2c1	-0.700	-0.203	3.4
C=C(C)c1ccc2cc(C)cc(F)c2c1 + bromine, BrBr → Cc1cc(F)c2cc(C(C)(Br)CBr)ccc2c1	-1.094	-0.557	9.4
C=C(C)c1cccc(C=NOC(C)c2cnns2)c1OC(F)(F)F + methane, C → C=Cc1cccc(C=NOC(C)c2cnns2)c1OC(F)(F)F + ethane, CC	0.245	0.199	-3.4
C=C(C)c1cccc(C=NOC(C)c2cnns2)c1OC(F)(F)F + nitric acid, O[N+](=O)[O-] → C=C(C)c1cc([N+](=O)[O-])cc(C=NOC(C)c2cnns2)c1OC(F)(F)F + water, O	-1.233	-1.160	19.6
C=C(C)c1cccc(C=NOC(C)c2cnns2)c1OC(F)(F)F + water, O → CC(CO)c1cccc(C=NOC(C)c2cnns2)c1OC(F)(F)F	-0.265	0.238	-4.0
C=C(C)c1cccc(C=NOC(C)c2cnns2)c1OC(F)(F)F + chlorine, ClCl → C=C(C)c1c(Cl)ccc(C=NOC(C)c2cnns2)c1OC(F)(F)F + hydrogen chloride, Cl	-1.163	-1.129	19.1
C=C(C)c1cccc(C=NOC(C)c2cnns2)c1OC(F)(F)F + chlorine, ClCl → C=C(C)c1cccc(C=NOC(C)c2snnc2Cl)c1OC(F)(F)F + hydrogen chloride, Cl	-1.188	-1.148	19.4
C=C(C)c1cccc(C=NOC(C)c2cnns2)c1OC(F)(F)F + hydrogen, [H][H] → CC(C)c1cccc(C=NOC(C)c2cnns2)c1OC(F)(F)F	-1.183	-0.786	13.3
C=C(C)c1cccc(C=NOC(C)c2cnns2)c1OC(F)(F)F + hydrogen bromide, Br → CC(ON=Cc1cccc(C(C)(C)Br)c1OC(F)(F)F)c1cnns1	-0.507	0.025	-0.4
C=C(C)c1cccc(C=NOC(C)c2cnns2)c1OC(F)(F)F + chlorine, ClCl → C=C(CCl)c1cccc(C=NOC(C)c2cnns2)c1OC(F)(F)F + hydrogen chloride, Cl	-1.171	-1.122	19.0
C=C(C)c1n[nH]c(N)n1 + hydrogen bromide, Br → CC(C)(Br)c1n[nH]c(N)n1	-0.659	-0.178	3.0
C=C(C)c1n[nH]c(N)n1 + chlorine, ClCl → C=C(CCl)c1n[nH]c(N)n1 + hydrogen chloride, Cl	-1.166	-1.143	19.3
C=C(C)c1n[nH]c(N)n1 + methane, C → C=Cc1n[nH]c(N)n1 + ethane, CC	0.262	0.228	-3.8
C=C(C)c1n[nH]c(N)n1 + hydrogen chloride, Cl → CC(CCl)c1n[nH]c(N)n1	-0.482	-0.026	0.4
C=C(C)c1n[nH]c(N)n1 + bromine, BrBr → CC(Br)(CBr)c1n[nH]c(N)n1	-1.121	-0.612	10.4
C=C(C)c1n[nH]c(N)n1 + water, O → CC(CO)c1n[nH]c(N)n1	-0.311	0.195	-3.3
C=C(C)c1n[nH]c(N)n1 + hydrogen bromide, Br → CC(CBr)c1n[nH]c(N)n1	-0.580	-0.116	2.0
C=C(C)c1n[nH]c(N)n1 + hydrogen chloride, Cl → CC(C)(Cl)c1n[nH]c(N)n1	-0.567	-0.089	1.5
C=C(C)c1nnon1 + chlorine, ClCl → C=C(CCl)c1nnon1 + hydrogen chloride, Cl	-1.093	-1.073	18.1
C=C(C)c1nnon1 + bromine, BrBr → CC(Br)(CBr)c1nnon1	-0.992	-0.492	8.3
C=C(C)c1nnon1 + hydrogen chloride, Cl → CC(CCl)c1nnon1	-0.448	0.005	-0.1
C=C(C)c1nnon1 + hydrogen bromide, Br → CC(CBr)c1nnon1	-0.541	-0.084	1.4
C=C(C)c1nnon1 + hydrogen chloride, Cl → CC(C)(Cl)c1nnon1	-0.501	-0.027	0.5
C=C(C)c1nnon1 + hydrogen bromide, Br → CC(C)(Br)c1nnon1	-0.588	-0.111	1.9
C=C(C)c1nnon1 + 1,3-butadiene, C=CC=C → CC1(c2nnon2)CC=CCC1	-1.634	-0.978	16.5
C=C(C)c1nnon1 + methane, C → propene, C=CC + Cc1nnon1	0.279	0.176	-3.0
C=C(C)n1ccc([N+](=O)[O-])c1 + hydrogen chloride, Cl → CC(CCl)n1ccc([N+](=O)[O-])c1	-0.489	-0.039	0.7
C=C(C)n1ccc([N+](=O)[O-])c1 + methane, C → C=Cn1ccc([N+](=O)[O-])c1 + ethane, CC	0.274	0.218	-3.7
C=C(C)n1ccc([N+](=O)[O-])c1 + chlorine, ClCl → C=C(C)n1ccc([N+](=O)[O-])c1Cl + hydrogen chloride, Cl	-0.949	-0.947	16.0
C=C(C)n1ccc([N+](=O)[O-])c1 + hydrogen bromide, Br → CC(CBr)n1ccc([N+](=O)[O-])c1	-0.583	-0.128	2.2
C=C(C)n1ccc([N+](=O)[O-])c1 + hydrogen, [H][H] → CC(C)n1ccc([N+](=O)[O-])c1	-1.243	-0.881	14.9
C=C(C)n1ccc([N+](=O)[O-])c1 + hydrogen bromide, Br → CC(C)(Br)n1ccc([N+](=O)[O-])c1	-0.659	-0.174	2.9
C=C(C)n1ccc([N+](=O)[O-])c1 + chlorine, ClCl → C=C(CCl)n1ccc([N+](=O)[O-])c1 + hydrogen chloride, Cl	-1.068	-1.042	17.6
C=C(C)n1ccc([N+](=O)[O-])c1 + 3 hydrogen, [H][H] → C=C(C)n1ccc(N)c1 + 2 water, O	-4.511	-4.389	74.2
C=C(C1CCCCC1)N(C)C + water, O → CN(C)C(C)(O)C1CCCCC1	-0.443	0.049	-0.8
C=C(C1CCCCC1)N(C)C + hydrogen, [H][H] → CC(C1CCCCC1)N(C)C	-1.052	-0.691	11.7
C=C(C1CCCCC1)N(C)C + chlorine, ClCl → C=C(C1CCC(Cl)CC1)N(C)C + hydrogen chloride, Cl	-1.412	-1.389	23.5
C=C(C1CCCCC1)N(C)C + water, O → CN(C)C(CO)C1CCCCC1	-0.031	0.443	-7.5
C=C(C1CCCCC1)N(C)C + chlorine, ClCl → C=C(C1CCCCC1)N(C)CCl + hydrogen chloride, Cl	-1.481	-1.451	24.5
C=C(C1CCCCC1)N(C)C + methane, C → C=CN(C)C + methylcyclohexane, CC1CCCCC1	0.116	-0.006	0.1
C=C(C1CCCCC1)N(C)C + hydrogen chloride, Cl → CN(C)C(CCl)C1CCCCC1	-0.283	0.172	-2.9
C=C(C=O)C(=NO)c1nc[nH]n1 + hydrogen bromide, Br → CC(Br)(C=O)C(=NO)c1nc[nH]n1	-0.615	-0.135	2.3
C=C(C=O)C(=NO)c1nc[nH]n1 + nitric acid, O[N+](=O)[O-] → C=C(C=O)C(=NO)c1n[nH]c([N+](=O)[O-])n1 + water, O	-0.867	-0.824	13.9
C=C(C=O)C(=NO)c1nc[nH]n1 + water, O → CC(O)(C=O)C(=NO)c1nc[nH]n1	-0.479	0.018	-0.3
C=C(C=O)C(=NO)c1nc[nH]n1 + methanol, CO → C=C(C(=NO)c1nc[nH]n1)C(O)OC	-0.438	0.140	-2.4
C=C(C=O)C(=NO)c1nc[nH]n1 + hydrogen cyanide, C#N → C=C(C(=NO)c1nc[nH]n1)C(O)C#N	-0.524	-0.013	0.2
C=C(C=O)C(=NO)c1nc[nH]n1 + hydrogen, [H][H] → CC(C=O)C(=NO)c1nc[nH]n1	-1.200	-0.850	14.4
C=C(C=O)C(=NO)c1nc[nH]n1 + hydrogen peroxide, OO → C=C(C(=O)O)C(=NO)c1nc[nH]n1 + water, O	-3.732	-3.671	62.1
C=C(C=O)C(=NO)c1nc[nH]n1 + 1,3-butadiene, C=CC=C → O=CC1(C(=NO)c2nc[nH]n2)CC=CCC1	-1.571	-0.917	15.5